Computed forces (±0.009 eV/Å), one bond to hydrogen stretched or pressed. Atoms in the order of the SMILES, hydrogens last

molecule,bond,relaxed length (Å),length (Å),"force on H, away from its neighbour (eV/Å)",energy above the relaxed shape (eV)
Nc1ccc(CSC[N+](=O)[O-])cc1,C4–H17,1.083,1.191,-2.773,0.167
O=C(/C=C/[C@@H](O)S)Cc1ccccc1,C4–H16,1.083,0.953,6.605,0.376